# Geometry (calculated, isolated molecules, Å, at the energy minimum)

## N#Cc1cnncc1CS[C@H]1CCC[C@H]2COC[C@H]2C1, C15H19N3OS

Rotational constants (GHz): 0.532, 0.168, 0.163

39
N#Cc1cnncc1CS[C@H]1CCC[C@H]2COC[C@H]2C1
H -1.680 1.002 1.514
H -3.815 1.253 0.361
O -4.410 -0.308 -0.852
H -0.087 -2.685 2.120
S 1.206 1.898 0.992
C 3.549 3.055 -1.399
H -4.371 -1.119 1.047
C 0.374 -0.664 1.649
C 3.459 1.639 -1.595
H -2.219 -1.185 2.160
C 3.668 1.084 -2.860
H 1.435 -0.900 1.750
C -0.374 -1.963 1.354
C -2.474 -1.336 0.021
N 3.644 4.198 -1.238
H -3.581 1.474 -1.388
C -1.249 0.944 0.511
H 2.940 -1.327 -0.131
C 3.179 0.776 -0.544
C -4.008 -1.337 0.033
H -4.450 -2.271 -0.305
H -1.236 1.967 0.122
C -2.135 0.118 -0.411
H 0.054 -0.269 2.617
H -2.134 -2.012 -0.766
H -0.036 -2.377 0.399
C 0.192 0.433 0.609
H -1.656 0.084 -1.391
C 3.140 -0.578 -0.887
H 0.502 0.071 -0.377
C -1.896 -1.832 1.339
H -2.335 -2.812 1.538
N 3.600 -0.218 -3.112
N 3.334 -1.058 -2.112
C 2.893 1.246 0.843
C -3.522 0.756 -0.574
H 3.066 0.449 1.563
H 3.899 1.714 -3.708
H 3.532 2.089 1.106

## N#Cc1cnncc1CS[C@H]1CCC[C@H]2COC[C@@H]2C1, C15H19N3OS

Rotational constants (GHz): 0.661, 0.164, 0.158

39
N#Cc1cnncc1CS[C@H]1CCC[C@H]2COC[C@@H]2C1
N 5.527 0.819 0.741
H 1.069 2.621 0.379
H -0.351 0.013 -1.583
N 5.038 1.064 1.964
H 3.466 1.653 3.115
C 0.336 -0.210 0.443
C -2.105 -2.498 -0.228
H -3.211 1.966 -0.443
C 4.756 1.026 -0.312
C -2.563 -1.236 -0.934
C 1.513 2.198 1.279
C 2.666 1.698 -1.418
C -0.620 0.389 -0.592
H -2.293 0.096 0.742
H -0.789 -1.479 1.779
H -4.509 -1.321 0.006
C -0.590 -2.589 -0.044
H 1.497 2.961 2.056
C 3.435 1.495 -0.226
H 0.844 -2.004 1.467
C -4.070 -1.028 -0.954
C 2.914 1.741 1.032
H -0.346 -3.595 0.298
H -2.454 -3.368 -0.790
C -2.088 0.088 -0.334
O -4.281 0.368 -1.164
H -2.203 -1.262 -1.970
H -0.459 1.468 -0.638
C 3.793 1.494 2.095
C -3.041 1.056 -1.018
H 1.333 -0.279 0.003
S 0.482 0.850 1.919
H -0.084 -2.461 -1.005
H -2.578 -2.552 0.758
H 5.203 0.814 -1.273
H -4.570 -1.582 -1.748
H -2.654 1.333 -2.006
N 2.034 1.848 -2.378
C -0.044 -1.594 0.985

## N#Cc1cnncc1CS[C@H]1CCC[C@@H]2COC[C@H]2C1, C15H19N3OS

Rotational constants (GHz): 0.584, 0.163, 0.157

39
N#Cc1cnncc1CS[C@H]1CCC[C@@H]2COC[C@H]2C1
C -0.227 4.490 -1.696
C -0.438 0.124 -0.025
N -2.026 3.958 -3.016
C -0.679 3.688 -0.636
H 0.183 -3.416 0.429
C 1.059 -2.804 0.676
H 1.982 -1.054 -0.183
S -2.234 0.335 -0.246
H -0.877 -1.845 -0.814
H 2.387 -2.155 -2.282
H 3.148 -3.224 1.059
H 0.696 5.047 -1.609
H -3.413 2.669 -2.271
C 0.082 3.606 0.576
C -0.073 -1.105 -0.869
H -0.462 -1.035 3.235
H 1.792 -1.716 2.369
C -2.448 2.075 0.217
C -0.294 -1.250 2.179
H 0.973 -3.207 -2.072
C 0.874 -2.230 2.068
C -0.038 0.071 1.452
H 0.039 0.998 -0.475
N -0.875 4.620 -2.841
C 1.221 -1.792 -0.460
H -0.551 0.882 1.970
H 0.730 -3.051 2.774
H 1.025 0.318 1.524
H -3.526 2.220 0.278
C -2.487 3.181 -2.048
H -0.025 -0.789 -1.914
C 2.309 -3.654 0.503
N 0.702 3.527 1.551
H -2.026 2.259 1.204
C -1.864 2.993 -0.806
H 2.171 -4.686 0.827
H -1.215 -1.711 1.811
O 2.618 -3.645 -0.892
C 1.788 -2.692 -1.548

## N#Cc1cnncc1/N=N/[C@]1(F)C[C@@H](S)[C@H]1C(F)F, C10H8F3N5S

Rotational constants (GHz): 0.702, 0.182, 0.170

27
N#Cc1cnncc1/N=N/[C@]1(F)C[C@@H](S)[C@H]1C(F)F
C -2.012 -2.228 1.344
C -1.176 -1.478 0.342
H -1.801 -0.711 -0.111
C 0.328 2.714 -1.064
N 0.517 0.224 0.141
H 2.617 3.044 1.373
H -0.827 -4.553 0.093
F -2.519 -1.369 2.259
C 2.037 3.259 0.486
F -1.273 -3.151 2.023
C 1.057 2.363 0.061
H 0.990 -2.978 0.941
H -0.276 -1.819 -1.597
C 0.197 -0.983 0.876
F 0.348 -0.848 2.211
N 0.832 1.198 0.845
H 1.835 -1.993 -0.295
C 0.669 3.930 -1.671
C 0.892 -2.180 0.209
N 2.326 4.390 -0.146
H -2.837 -2.753 0.865
C -0.372 -2.359 -0.657
N 1.634 4.729 -1.235
H 0.137 4.271 -2.548
N -1.651 1.354 -2.034
C -0.752 1.933 -1.587
S -0.920 -4.005 -1.124

## N#Cc1cnncc1/N=N/[C@H]1C[C@]2(F)[C@H]1C[C@@H]1NC[C@H](NO)C[C@@H]12, C15H18FN7O

Rotational constants (GHz): 0.384, 0.195, 0.166

42
N#Cc1cnncc1/N=N/[C@H]1C[C@]2(F)[C@H]1C[C@@H]1NC[C@H](NO)C[C@@H]12
H 1.345 0.285 1.751
C 1.257 0.460 0.676
C -0.226 1.883 -1.588
N -3.133 -3.617 -1.002
N 2.243 1.516 -1.882
H -1.665 2.606 2.337
C -0.154 2.611 0.774
H -0.857 1.028 2.214
F 0.086 3.922 1.166
C -2.119 -1.937 0.374
N -1.968 -0.597 0.821
H -0.446 2.306 -2.565
H -0.367 0.805 -1.660
C 2.354 0.101 -1.554
H -3.056 2.024 0.428
H 1.488 -0.418 -1.964
H 1.989 2.477 0.891
H 3.369 0.206 0.334
C -1.188 1.902 1.661
H 1.616 -2.853 -0.984
N 2.522 -1.637 0.153
C -1.073 2.485 -0.464
C -1.533 -4.226 0.536
C -1.360 -2.913 0.989
H -1.524 3.436 -0.738
C -2.043 1.621 0.402
N 0.376 -2.369 2.831
O 1.295 -2.247 -0.313
H -3.641 -1.635 -1.121
N -2.383 -4.562 -0.425
C -3.007 -2.353 -0.621
C 1.172 1.958 0.385
H 0.350 -0.046 0.352
H 2.483 -1.812 1.154
H 3.237 -0.303 -2.049
N -2.203 0.249 -0.062
C -0.409 -2.599 2.013
H -0.959 -5.037 0.962
C 2.426 -0.189 -0.058
H 3.131 1.972 -1.718
H 1.366 3.282 -1.297
C 1.208 2.213 -1.138

## N#Cc1cnncc1/N=N/[C@H]1C[C@]2(F)[C@H]3C[C@@H](NO)CN[C@H]3C[C@H]12, C15H18FN7O

Rotational constants (GHz): 0.681, 0.087, 0.080

42
N#Cc1cnncc1/N=N/[C@H]1C[C@]2(F)[C@H]3C[C@@H](NO)CN[C@H]3C[C@H]12
C -2.696 1.950 -2.435
N 3.343 -4.859 -1.510
C 3.607 -4.325 1.010
C -2.846 2.991 -1.323
H -3.885 3.015 -0.977
H 2.456 -2.586 3.643
C 0.631 0.402 0.425
C -0.845 -0.591 1.691
H -0.944 3.192 -0.342
C -1.667 1.193 -0.036
H -1.802 -1.098 1.587
H -3.139 5.031 -3.463
C 3.436 -4.604 -0.385
H -2.999 2.390 -3.383
C 4.623 -4.950 1.745
N 4.831 -4.735 3.035
H 0.010 -1.686 -0.070
C -0.978 0.689 -1.340
H 1.100 0.090 -1.692
O -3.560 4.796 -2.634
C -1.899 2.694 -0.154
C 0.525 0.751 -1.045
H -1.272 -0.351 -1.508
C 0.309 -1.077 0.784
H -2.430 4.950 -1.063
H -0.709 2.240 -2.628
F -0.629 1.803 2.053
H 0.883 1.771 -1.205
H -0.532 -0.583 2.734
C 2.806 -3.428 1.689
N 1.753 -2.786 0.977
C 3.065 -3.255 3.053
N -2.462 4.304 -1.846
H -2.629 0.698 0.112
N -1.333 1.446 -2.534
H 1.519 0.762 0.940
H 5.294 -5.650 1.268
H -2.291 3.103 0.775
N 4.036 -3.887 3.697
H -3.357 1.102 -2.250
N 1.380 -1.724 1.514
C -0.706 0.812 1.092